# Acidities (computed, gas phase, 298.15 K, ±0.5 kcal/mol)

## COCOC(=O)C(O)Cl

ion formed	atom	deprotonation enthalpy (kcal/mol)
COCOC(=O)[C-](O)Cl	C	362.9

## CC(=O)OC1CCN(C2CC2)C(=O)C1

ion formed	atom	deprotonation enthalpy (kcal/mol)
[CH2-]C(=O)OC1CCN(C2CC2)C(=O)C1	C	364.2

## CN(C)c1cc(N(C)C)[nH]n1

ion formed	atom	deprotonation enthalpy (kcal/mol)
CN(C)c1cc(N(C)C)[n-]n1	N	353.2